Reaction enthalpies from bond strengths (computed, isolated molecules, 298.15 K, bond dissociation enthalpies in kcal/mol, ±0.5 kcal/mol)

O=C(O)c1ncon1 + hydrogen chloride, Cl → Clc1ncon1 + formic acid, O=CO; broken C-C in O=C(O)c1ncon1 105.7, Cl-H in hydrogen chloride, Cl 103.0; formed C-Cl in Clc1ncon1 99.1, C-H in formic acid, O=CO 98.4; ΔH 208.7 - 197.5 = 11.2 kcal/mol

O=C(O)c1nn[nH]n1 + hydrogen, [H][H] → formic acid, O=CO + c1nn[nH]n1; broken C-C in O=C(O)c1nn[nH]n1 109.0, H-H in hydrogen, [H][H] 104.1; formed C-H in formic acid, O=CO 98.4, C-H in c1nn[nH]n1 121.9; ΔH 213.1 - 220.3 = -7.2 kcal/mol